Conformers (computed, isolated molecules, atoms numbered as in the SMILES, hydrogens last, from a machine-learned potential, ±0.1 kcal/mol)

**C/C(O)=C\c1ccc(C)cc1**

| conformer | shape | relative energy (kcal/mol) |
| --- | --- | --- |
| 1 | C1-C2-O3-H15 -178°; C2-C4-C5-C6 41° | 0.00 |
| 2 | C1-C2-O3-H15 4°; C2-C4-C5-C6 42° | 1.49 |

**C/C(O)=C/c1cccs1**

| conformer | shape | relative energy (kcal/mol) |
| --- | --- | --- |
| 1 | C1-C2-O3-H13 -174°; C2-C4-C5-C6 42° | 0.00 |
| 2 | C1-C2-O3-H13 -2°; C2-C4-C5-C6 -180° | 1.35 |
| 3 | C1-C2-O3-H13 0°; C2-C4-C5-C6 1° | 1.83 |

**C/C=C(\O)CC**

| conformer | shape | relative energy (kcal/mol) |
| --- | --- | --- |
| 1 | C2-C3-O4-H11 0°; C2-C3-C5-C6 0° | 0.00 |
| 2 | C2-C3-O4-H11 -180°; C2-C3-C5-C6 0° | 0.72 |
| 3 | C2-C3-O4-H11 176°; C2-C3-C5-C6 113° | 0.90 |

**C/C=C(/O)CC#N**

| conformer | shape | relative energy (kcal/mol) |
| --- | --- | --- |
| 1 | C2-C3-O4-H12 -6°; C2-C3-C5-C6 105° | 0.00 |
| 2 | C2-C3-O4-H12 147°; C2-C3-C5-C6 -134° | 0.87 |

**C/C=C(/O)C[C@@H]1CO1**

| conformer | shape | relative energy (kcal/mol) |
| --- | --- | --- |
| 1 | C2-C3-O4-H13 156°; C2-C3-C5-C6 -123°; C3-C5-C6-C7 22°; hydrogen bond O4-H···O8 1.91 Å | 0.00 |
| 2 | C2-C3-O4-H13 -165°; C2-C3-C5-C6 122°; C3-C5-C6-C7 136°; hydrogen bond O4-H···O8 1.99 Å | 0.65 |
| 3 | C2-C3-O4-H13 4°; C2-C3-C5-C6 -102°; C3-C5-C6-C7 149° | 1.71 |
| 4 | C2-C3-O4-H13 -2°; C2-C3-C5-C6 112°; C3-C5-C6-C7 -94° | 1.85 |

**C/C=C(\O)C[C@@H]1CO1**

| conformer | shape | relative energy (kcal/mol) |
| --- | --- | --- |
| 1 | C2-C3-O4-H13 158°; C2-C3-C5-C6 -124°; C3-C5-C6-C7 22°; hydrogen bond O4-H···O8 1.90 Å | 0.00 |
| 2 | C2-C3-O4-H13 -167°; C2-C3-C5-C6 122°; C3-C5-C6-C7 136°; hydrogen bond O4-H···O8 2.00 Å | 0.61 |
| 3 | C2-C3-O4-H13 0°; C2-C3-C5-C6 -114°; C3-C5-C6-C7 -94° | 2.78 |
| 4 | C2-C3-O4-H13 4°; C2-C3-C5-C6 -114°; C3-C5-C6-C7 149° | 2.89 |
| 5 | C2-C3-O4-H13 0°; C2-C3-C5-C6 117°; C3-C5-C6-C7 -93° | 2.94 |